## Calculated tautomers (gas phase, 298.15 K, ±0.011 to 0.03 eV)

tautomer A: tautomer B | ΔH (A to B) (eV) | ΔG (A to B) (eV)
C[Si](C)(C)CC(N)(C#N)C(=N)O: C[Si](C)(C)CC(N)(C#N)C(N)=O | -0.597 | -0.606
O=CCN=O: O=CC=NO | -0.809 | -0.771
OC=C=NO: O=CC=NO | -1.246 | -1.218
O=NC=CO: O=CC=NO | -0.586 | -0.621
O=C1CC(Br)=NN1: Oc1cc(Br)n[nH]1 | 0.112 | 0.123
Oc1cc(Br)[nH]n1: Oc1cc(Br)n[nH]1 | 0.118 | 0.109
O=c1cc(Br)[nH][nH]1: Oc1cc(Br)n[nH]1 | -0.161 | -0.180
OC1=NN=C(Br)C1: Oc1cc(Br)n[nH]1 | -0.464 | -0.474
C=C(O)c1cc(OC)n[nH]1: COc1cc(C(C)=O)n[nH]1 | -0.448 | -0.474
COC1=CC(C(C)=O)N=N1: COc1cc(C(C)=O)n[nH]1 | -1.229 | -1.236
C=C(O)c1cc(OC)[nH]n1: COc1cc(C(C)=O)n[nH]1 | -0.451 | -0.487
COc1cc(C(C)=O)[nH]n1: COc1cc(C(C)=O)n[nH]1 | 0.116 | 0.108
CC(O)=CS(=O)(=O)O: CC(=O)CS(=O)(=O)O | -0.237 | -0.228
C=C(O)CS(=O)(=O)O: CC(=O)CS(=O)(=O)O | -0.510 | -0.515
CC(O)=C(Br)CO: CC(=O)C(Br)CO | -0.434 | -0.430
C=C(O)C(Br)CO: CC(=O)C(Br)CO | -0.522 | -0.546
C#Cc1cccc(C(=O)OC=[N+]([O-])O)c1: C#Cc1cccc(C(=O)OC[N+](=O)[O-])c1 | -0.689 | -0.660
C=C(O)Oc1ccc(Cl)s1: CC(=O)Oc1ccc(Cl)s1 | -1.131 | -1.145
CC(C)(C)COC(S)=CC#N: CC(C)(C)COC(=S)CC#N | -0.314 | -0.317
C=C(O)N=c1nc[nH]o1: CC(=O)Nc1ncno1 | -1.855 | -1.879
C=C(O)N=c1[nH]cno1: CC(=O)Nc1ncno1 | -1.317 | -1.335
CC(=O)N=c1nc[nH]o1: CC(=O)Nc1ncno1 | -1.205 | -1.184
CC(=O)N=c1[nH]cno1: CC(=O)Nc1ncno1 | -0.271 | -0.284
O=C(O)C1C=C(O)N(F)C1: O=C(O)C1CC(=O)N(F)C1 | -0.661 | -0.654
OC1=CC(=C(O)O)CN1F: O=C(O)C1CC(=O)N(F)C1 | -1.592 | -1.546
O=C1CC(=C(O)O)CN1F: O=C(O)C1CC(=O)N(F)C1 | -1.049 | -1.020